Geometry, computed (gas phase, Å, at the energy minimum):

**N#Cc1c(/N=C\c2cnno2)ncc2sc(CN)cc12, C12H8N6OS**

28
C12H8N6OS
N -1.9907 -2.7457 0.1835
C -1.0977 -2.0517 -0.0690
C -0.0053 -1.1746 -0.3467
C 0.5677 -1.1147 -1.6179
N 0.1119 -1.9871 -2.6194
C -0.6911 -1.5723 -3.5138
C -1.2746 -0.2359 -3.6303
C -1.2066 0.9389 -2.9471
N -2.0432 1.8198 -3.5869
N -2.5883 1.2685 -4.5767
O -2.1265 -0.0676 -4.6515
N 1.5897 -0.3127 -1.9419
C 2.0893 0.4828 -1.0007
C 1.5806 0.5100 0.2941
S 2.0981 1.4683 1.6387
C 0.8797 0.7634 2.6530
C 0.7554 1.2169 4.0775
N -0.0490 0.2724 4.8371
C 0.1200 -0.1663 2.0129
C 0.5106 -0.3282 0.6490
H -1.0060 -2.2758 -4.2773
H -0.6397 1.2240 -2.0827
H 2.9156 1.1170 -1.2953
H 1.7595 1.3846 4.4832
H 0.2471 2.1826 4.0899
H -0.2927 0.6628 5.7358
H 0.4704 -0.5780 5.0094
H -0.6842 -0.7015 2.4930

Rotational constants (GHz): 0.596, 0.179, 0.170

**N#Cc1c(NC(N)=O)ccc(C(F)(F)F)c1F, C9H5F4N3O**

22
C9H5F4N3O
N 0.4711 0.1296 3.5500
C 0.3900 0.3941 2.4244
C 0.2518 0.5639 1.0150
C -0.0795 -0.5482 0.2113
N -0.2557 -1.7591 0.8589
C -0.5192 -2.9902 0.2720
N -0.6100 -4.0019 1.1921
O -0.6187 -3.1676 -0.9211
C -0.2190 -0.3618 -1.1657
C -0.0298 0.8986 -1.7109
C 0.3002 2.0031 -0.9315
C 0.5089 3.3640 -1.5256
F 1.7494 3.8123 -1.3128
F -0.3306 4.2645 -1.0070
F 0.3116 3.3489 -2.8461
C 0.4365 1.8096 0.4312
F 0.7512 2.8293 1.2216
H -0.0814 -1.7527 1.8514
H -0.8644 -3.7978 2.1413
H -0.9551 -4.8668 0.8172
H -0.4672 -1.2018 -1.7892
H -0.1401 1.0301 -2.7766

Rotational constants (GHz): 0.897, 0.268, 0.214

**N#Cc1c(NO)c[nH]c1N, C5H6N4O**

16
C5H6N4O
N -1.3179 -2.5177 1.7219
C -0.9270 -1.5956 1.1346
C -0.4727 -0.4753 0.4042
C 0.8816 -0.0788 0.1439
N 2.0000 -0.7275 0.6946
O 3.1707 -0.3294 -0.0138
C 0.8453 1.0261 -0.6511
N -0.4967 1.3228 -0.8802
C -1.2902 0.4303 -0.2493
N -2.6755 0.5485 -0.2643
H 1.9262 -1.7291 0.5560
H 3.7327 0.0090 0.6869
H 1.6381 1.6029 -1.0843
H -0.8359 2.1577 -1.3193
H -3.0665 0.5096 -1.1943
H -3.1122 -0.1536 0.3143

Rotational constants (GHz): 1.923, 1.153, 0.725

**N#Cc1c(NO)cc(S(N)(=O)=O)c2c1[C@@H](/C=N\O)C2, C10H10N4O4S**

29
C10H10N4O4S
N -3.1819 -1.8832 2.2035
C -2.2429 -1.5362 1.6190
C -1.0759 -1.1593 0.8857
C -0.0984 -2.1252 0.5595
N -0.2487 -3.4189 1.0726
O 0.4231 -4.3899 0.2949
C 1.0325 -1.7708 -0.1851
C 1.2260 -0.4580 -0.6082
S 2.6611 -0.0274 -1.5342
N 2.0797 0.1345 -3.0593
O 3.0584 1.2751 -1.1099
O 3.5451 -1.1461 -1.5038
C 0.2817 0.4939 -0.2664
C -0.8414 0.1380 0.4544
C -1.4163 1.5403 0.4402
C -1.6093 2.2072 1.7622
N -1.8899 3.4429 1.9131
O -1.9965 4.0731 0.6644
C -0.1136 1.9510 -0.3633
H -1.2200 -3.7012 1.1274
H 1.0284 -4.7940 0.9222
H 1.7625 -2.5257 -0.4298
H 2.3807 -0.6154 -3.6641
H 2.2749 1.0532 -3.4293
H -2.3182 1.6467 -0.1638
H -1.5100 1.6516 2.6857
H -2.2213 4.9738 0.9081
H 0.5365 2.6410 0.1689
H -0.3062 2.3288 -1.3646

Rotational constants (GHz): 0.378, 0.294, 0.174

**N#Cc1c(O)cc2ccc3c(CS)nnc(Cl)c3c2c1O, C14H8ClN3O2S**

29
C14H8ClN3O2S
N -2.3663 -2.6225 -4.5165
C -1.7672 -2.0492 -3.7060
C -0.9127 -1.2866 -2.8554
C 0.1099 -0.5365 -3.4657
O 0.3169 -0.5711 -4.7937
C 0.8828 0.2918 -2.6875
C 0.6815 0.3365 -1.3025
C 1.3712 1.3491 -0.5599
C 1.1085 1.5715 0.7477
C 0.2616 0.6721 1.4649
C 0.0002 0.8394 2.8502
C 0.4424 2.0486 3.6142
S 2.1958 1.9583 4.0917
N -0.6536 -0.0479 3.5728
N -0.9582 -1.2308 3.0143
C -0.7859 -1.4083 1.7328
Cl -1.0112 -3.0685 1.2620
C -0.3093 -0.4344 0.8090
C -0.2498 -0.5141 -0.6390
C -1.1212 -1.2609 -1.4773
O -2.2538 -1.8703 -1.0897
H -0.3204 -1.1619 -5.2132
H 1.6128 0.9366 -3.1535
H 2.0656 1.9817 -1.0953
H 1.5911 2.3806 1.2732
H -0.1752 2.1375 4.5025
H 0.3472 2.9596 3.0268
H 2.0812 0.8215 4.7875
H -2.1841 -2.2215 -0.1942

Rotational constants (GHz): 0.509, 0.169, 0.133

**N#Cc1c(O)cnc(Cl)c1C(F)(F)F, C7H2ClF3N2O**

16
C7H2ClF3N2O
N -3.0594 0.5115 -0.8108
C -1.9487 0.3287 -0.5361
C -0.6764 0.0667 0.0671
C -0.7244 -0.1786 1.4436
O -1.8586 -0.1741 2.1612
C 0.4734 -0.4409 2.1053
N 1.6432 -0.4691 1.4853
C 1.6862 -0.2374 0.1814
Cl 3.2538 -0.2999 -0.5269
C 0.5598 0.0400 -0.5927
C 0.6760 0.3020 -2.0781
F -0.5152 0.5453 -2.6248
F 1.1963 -0.7447 -2.7158
F 1.4461 1.3605 -2.3231
H -2.6161 0.0212 1.5949
H 0.4640 -0.6313 3.1696

Rotational constants (GHz): 0.844, 0.603, 0.375